**Reaction thermochemistry, computed (gas phase, 298.15 K, from a machine-learned potential, ±3 kJ/mol)**

reaction: type; heat of reaction (kJ/mol)
- COC(=O)C1CCN(C(=O)O)C(=O)C1 + chlorine, ClCl = O=C(OCCl)C1CCN(C(=O)O)C(=O)C1 + hydrogen chloride, Cl: chlorination of a saturated carbon; -109.9
- COC(C)(C)c1ccc2c(c1C(C)=O)CCCC2 + nitric acid, O[N+](=O)[O-] = COC(C)(C)c1c([N+](=O)[O-])cc2c(c1C(C)=O)CCCC2 + water, O: nitration of the aromatic ring with nitric acid; -102.7
- CSc1ccc(C(F)(F)F)o1 + chlorine, ClCl = CSc1cc(Cl)c(C(F)(F)F)o1 + hydrogen chloride, Cl: chlorination of the aromatic ring; -96.9
- FC(F)(F)c1cnc(C2CC2)nc1 + chlorine, ClCl = FC(F)(F)c1cnc(C2CC2Cl)nc1 + hydrogen chloride, Cl: chlorination of a saturated carbon; -114.7
- N#CC(O)(CC1CO1)Oc1ccccc1 + nitric acid, O[N+](=O)[O-] = N#CC(O)(CC1CO1)Oc1cccc([N+](=O)[O-])c1 + water, O: nitration of the aromatic ring with nitric acid; -124.5
- OC1CCC(C2CC2)CC1 + chlorine, ClCl = OC1CCC(C2CC2)CC1Cl + hydrogen chloride, Cl: chlorination of a saturated carbon; -140.4